Calculated vibrations of C=CC/C=C/C=C/CCl, C8H11Cl (isolated molecules, harmonic)

Frequencies (harmonic, cm-1): 30, 67, 76, 87, 129, 169, 253, 288, 314, 405, 425, 486, 526, 663, 721, 809, 867, 901, 924, 938, 951, 963, 1016, 1020, 1066, 1104, 1135, 1157, 1200, 1238, 1273, 1290, 1311, 1324, 1325, 1330, 1378, 1457, 1480, 1491, 1672, 1692, 1715, 3028, 3075, 3089, 3139, 3141, 3141, 3148, 3150, 3154, 3167, 3236
Zero-point energy: 104.5 kcal/mol
Entropy at 298.15 K (vibrations below 60 cm^-1 counted as 60): 432.5 J/(mol K)
Rotational constants (GHz): 5.113, 0.325, 0.315